## Effects of one substituent, computed (isolated molecules, 298.15 K, from a machine-learned potential, ±0.5 kcal/mol)

### Bond dissociation enthalpy

substituent: molecule, product, bond dissociation enthalpy (kcal/mol)
- cyclopropyl: 2-cyclopropylpyridine (c1ccc(C2CC2)nc1), [c]1ccc(C2CC2)nc1 + [H], 112.0
- benzyl: 2-benzylpyridine (c1ccc(Cc2ccccn2)cc1), [c]1ccc(Cc2ccccc2)nc1 + [H], 113.5
- tert-butyl: 2-tert-butylpyridine (CC(C)(C)c1ccccn1), CC(C)(C)c1cc[c]cn1 + [H], 113.5
- acetyl: 2-acetylpyridine (CC(=O)c1ccccn1), CC(=O)c1cc[c]cn1 + [H], 113.5
- formyl: 2-formylpyridine (O=Cc1ccccn1), O=Cc1cc[c]cn1 + [H], 113.6
- ethynyl: 2-ethynylpyridine (C#Cc1ccccn1), C#Cc1cc[c]cn1 + [H], 113.6
- vinyl: 2-vinylpyridine (C=Cc1ccccn1), C=Cc1cc[c]cn1 + [H], 113.6
- phenyl: 2-phenylpyridine (c1ccc(-c2ccccn2)cc1), [c]1ccc(-c2ccccc2)nc1 + [H], 113.7
- carbamoyl: 2-carbamoylpyridine (NC(=O)c1ccccn1), NC(=O)c1cc[c]cn1 + [H], 113.8
- trifluoromethyl: 2-trifluoromethylpyridine (FC(F)(F)c1ccccn1), FC(F)(F)c1cc[c]cn1 + [H], 113.9
- methylsulfonyl: 2-methylsulfonylpyridine (CS(=O)(=O)c1ccccn1), CS(=O)(=O)c1cc[c]cn1 + [H], 113.9
- hydroxymethyl: 2-hydroxymethylpyridine (OCc1ccccn1), OCc1cc[c]cn1 + [H], 114.0
- methylthio: 2-methylthiopyridine (CSc1ccccn1), CSc1cc[c]cn1 + [H], 114.1
- bromo: 2-bromopyridine (Brc1ccccn1), Brc1cc[c]cn1 + [H], 114.1
- carboxy: 2-carboxypyridine (O=C(O)c1ccccn1), O=C(O)c1cc[c]cn1 + [H], 114.2
- acetamido: 2-acetamidopyridine (CC(=O)Nc1ccccn1), CC(=O)Nc1cc[c]cn1 + [H], 114.4
- nitro: 2-nitropyridine (O=[N+]([O-])c1ccccn1), O=[N+]([O-])c1cc[c]cn1 + [H], 114.4
- dimethylamino: 2-dimethylaminopyridine (CN(C)c1ccccn1), CN(C)c1cc[c]cn1 + [H], 114.6
- fluoro: 2-fluoropyridine (Fc1ccccn1), Fc1cc[c]cn1 + [H], 114.8
- hydroxy: 2-hydroxypyridine (Oc1ccccn1), Oc1cc[c]cn1 + [H], 114.8

- vinyl: C=CC(C)(C)CCO, C=C[C](C)CCO + [CH3], 72.5
- ethynyl: C#CC(C)(C)CCO, C#C[C](C)CCO + [CH3], 75.4
- phenyl: CC(C)(CCO)c1ccccc1, [CH3] + C[C](CCO)c1ccccc1, 75.7
- formyl: CC(C)(C=O)CCO, [CH3] + C[C](C=O)CCO, 76.0
- acetyl: CC(=O)C(C)(C)CCO, C[C](CCO)C(C)=O + [CH3], 77.2
- carboxy: CC(C)(CCO)C(=O)O, [CH3] + C[C](CCO)C(=O)O, 79.5
- carbamoyl: CC(C)(CCO)C(N)=O, [CH3] + C[C](CCO)C(N)=O, 80.3
- dimethylamino: CN(C)C(C)(C)CCO, C[C](CCO)N(C)C + [CH3], 80.9
- methylthio: CSC(C)(C)CCO, CS[C](C)CCO + [CH3], 81.0
- tert-butyl: CC(C)(C)C(C)(C)CCO, C[C](CCO)C(C)(C)C + [CH3], 83.0
- isopropyl: CC(C)C(C)(C)CCO, C[C](CCO)C(C)C + [CH3], 83.7
- cyclopropyl: CC(C)(CCO)C1CC1, [CH3] + C[C](CCO)C1CC1, 84.0
- acetamido: CC(=O)NC(C)(C)CCO, C[C](CCO)NC(C)=O + [CH3], 84.2
- hydroxy: CC(C)(O)CCO, [CH3] + C[C](O)CCO, 84.3
- ethyl: CCC(C)(C)CCO, CC[C](C)CCO + [CH3], 85.5
- benzyl: CC(C)(CCO)Cc1ccccc1, [CH3] + C[C](CCO)Cc1ccccc1, 85.7
- methylsulfonyl: CC(C)(CCO)S(C)(=O)=O, [CH3] + C[C](CCO)S(C)(=O)=O, 86.4
- hydroxymethyl: CC(C)(CO)CCO, [CH3] + C[C](CO)CCO, 86.6
- trifluoromethyl: CC(C)(CCO)C(F)(F)F, [CH3] + C[C](CCO)C(F)(F)F, 87.0
- H: CC(C)CCO, [CH3] + C[CH]CCO, 87.6

### Deprotonation enthalpy

substituent: molecule, product, deprotonation enthalpy (kcal/mol)
- carbamoyl: NC(=O)CC(O)Cc1ccccc1, NC(=O)CC([O-])Cc1ccccc1, 352.3
- methylsulfonyl: CS(=O)(=O)CC(O)Cc1ccccc1, CS(=O)(=O)CC([O-])Cc1ccccc1, 352.8
- nitro: O=[N+]([O-])CC(O)Cc1ccccc1, O=[N+]([O-])CC([O-])Cc1ccccc1, 354.3
- cyano: N#CCC(O)Cc1ccccc1, N#CCC([O-])Cc1ccccc1, 355.8
- acetamido: CC(=O)NCC(O)Cc1ccccc1, CC(=O)NCC([O-])Cc1ccccc1, 357.5
- hydroxy: OCC(O)Cc1ccccc1, [O-]C(CO)Cc1ccccc1, 358.3
- acetyl: CC(=O)CC(O)Cc1ccccc1, CC(=O)CC([O-])Cc1ccccc1, 360.7
- formyl: O=CCC(O)Cc1ccccc1, O=CCC([O-])Cc1ccccc1, 361.3
- acetoxy: CC(=O)OCC(O)Cc1ccccc1, CC(=O)OCC([O-])Cc1ccccc1, 363.4
- ethynyl: C#CCC(O)Cc1ccccc1, C#CCC([O-])Cc1ccccc1, 364.1
- phenyl: OC(Cc1ccccc1)Cc1ccccc1, [O-]C(Cc1ccccc1)Cc1ccccc1, 364.8
- amino: NCC(O)Cc1ccccc1, NCC([O-])Cc1ccccc1, 365.2
- methoxycarbonyl: COC(=O)CC(O)Cc1ccccc1, COC(=O)CC([O-])Cc1ccccc1, 365.3
- methylthio: CSCC(O)Cc1ccccc1, CSCC([O-])Cc1ccccc1, 365.6
- aminomethyl: NCCC(O)Cc1ccccc1, NCCC([O-])Cc1ccccc1, 366.9
- isopropyl: CC(C)CC(O)Cc1ccccc1, CC(C)CC([O-])Cc1ccccc1, 367.5
- methoxy: COCC(O)Cc1ccccc1, COCC([O-])Cc1ccccc1, 367.5
- ethyl: CCCC(O)Cc1ccccc1, CCCC([O-])Cc1ccccc1, 368.2
- cyclopropyl: OC(Cc1ccccc1)CC1CC1, [O-]C(Cc1ccccc1)CC1CC1, 368.3
- methyl: CCC(O)Cc1ccccc1, CCC([O-])Cc1ccccc1, 369.0